Deprotonation enthalpies of CC(=O)NCC(C)Cl (calculated, gas phase, 298.15 K, machine-learned potential, ±1.9 kJ/mol)

ion formed: atom; deprotonation enthalpy (kJ/mol)
- CC(=O)[N-]CC(C)Cl: N; 1479
- [CH2-]C(=O)NCC(C)Cl: C; 1556